Reaction enthalpies from bond strengths (calculated, gas phase, 298.15 K, bond dissociation enthalpies in kcal/mol, from a machine-learned potential, ±0.5 kcal/mol)

Nc1cccc(C(=O)NCCl)c1 + methane (C) → CCNC(=O)c1cccc(N)c1 + hydrogen chloride (Cl): ΔH -3.8 kcal/mol
  broken: C-Cl in Nc1cccc(C(=O)NCCl)c1 77.6, C-H in methane (C) 104.7
  formed: C-C in CCNC(=O)c1cccc(N)c1 83.1, Cl-H in hydrogen chloride (Cl) 103.0

CC(=O)OCC(C)C(C)=O + hydrogen bromide (Br) → CC(=O)OCBr + 2-butanone (CCC(C)=O): ΔH 9.7 kcal/mol
  broken: C-C in CC(=O)OCC(C)C(C)=O 80.1, Br-H in hydrogen bromide (Br) 87.2
  formed: C-Br in CC(=O)OCBr 66.2, C-H in 2-butanone (CCC(C)=O) 91.4

NC(=O)CCOC=O + water (O) → performic acid (O=COO) + CCC(N)=O: ΔH 61.6 kcal/mol
  broken: O-C in NC(=O)CCOC=O 92.0, O-H in water (O) 118.6
  formed: O-O in performic acid (O=COO) 47.4, C-H in CCC(N)=O 101.6